# Reaction thermochemistry, calculated (gas phase, 298.15 K, ±0.03 eV)

reaction                                                                                                             type                                                heat of reaction (eV)
COC1CCCC2(C(C)(C)C)NCCC12 + ClCl = CC(C)(C)C12CCCC(OCCl)C1CCN2 + Cl                                                  chlorination of a saturated carbon                  -1.433
COC1CCCC2(C(C)(C)C)NCCC12 + ClCl = COC1CCC(Cl)C2(C(C)(C)C)NCCC12 + Cl                                                chlorination of a saturated carbon                  -1.195
COC1CCCC2(C(C)(C)C)NCCC12 + C = CC(C)C + COC1CCCC2(C)NCCC12                                                          exchange of groups with methane                     -0.039
COC1CCCC2(C(C)(C)C)NCCC12 + C = CC + COC1CCCC2(C(C)C)NCCC12                                                          exchange of groups with methane                     0.098
C=CC(C=O)C(C)=O + CO = C=CC(C=O)C(C)(O)OC                                                                            addition of methanol to the carbonyl group          -0.532
C=CC(C=O)C(C)=O + C#N = C=CC(C(C)=O)C(O)C#N                                                                          addition of hydrogen cyanide to the carbonyl group  -0.723
C=CC(C=O)C(C)=O + O = C=CC(C(C)=O)C(O)O                                                                              hydration of the carbonyl group                     -0.514
C=CC(C=O)C(C)=O + NO = C=CC(C=O)C(C)=NO + O                                                                          oxime formation                                     -0.492
N#CCN=CCCN + C = CC#N + CN=CCCN                                                                                      exchange of groups with methane                     -0.035
N#CCN=CCCN + ClCl = N#CCN=CCC(N)Cl + Cl                                                                              chlorination of a saturated carbon                  -1.474
N#CCN=CCCN + ClCl = N#CC(Cl)N=CCCN + Cl                                                                              chlorination of a saturated carbon                  -1.086
N#CCN=CCCN + O = NCCC=NCC(N)=O                                                                                       addition of water to the C≡N bond                   -0.909
NC(=O)c1ccc(-c2ccc([N+](=O)[O-])cc2)cc1 + C = Cc1ccc(-c2ccc([N+](=O)[O-])cc2)cc1 + NC=O                              exchange of groups with methane                     0.331
NC(=O)c1ccc(-c2ccc([N+](=O)[O-])cc2)cc1 + O[N+](=O)[O-] = NC(=O)c1ccc(-c2ccc([N+](=O)[O-])c([N+](=O)[O-])c2)cc1 + O  nitration of the aromatic ring with nitric acid     -0.826
NC(=O)c1ccc(-c2ccc([N+](=O)[O-])cc2)cc1 + O[N+](=O)[O-] = NC(=O)c1ccc(-c2ccc([N+](=O)[O-])cc2)c([N+](=O)[O-])c1 + O  nitration of the aromatic ring with nitric acid     -1.047
NC(=O)c1ccc(-c2ccc([N+](=O)[O-])cc2)cc1 + 3 [H][H] = NC(=O)c1ccc(-c2ccc(N)cc2)cc1 + 2 O                              reduction of the nitro group with hydrogen          -4.760